Molecules relaxed and distorted: computed positions (Å); atoms in the order of the SMILES, hydrogens last

CC(=O)CCC(=O)C(=O)CS

3.148 eV higher:
atom  x (Å)   y (Å)   z (Å)
C1    -0.726  -0.609  -3.127
C2    -0.054  -0.053  -1.874
O3    0.803   -0.677  -1.183
C4    -0.604  1.230   -1.377
C5    0.101   1.326   0.179
C6    -0.231  0.344   1.119
O7    -1.164  -0.435  0.857
C8    0.479   0.325   2.425
O9    0.962   1.273   2.878
C10   0.657   -1.108  2.973
S11   1.855   -2.137  2.111
H12   -0.827  0.284   -3.826
H13   -1.659  -0.826  -2.910
H14   -0.270  -1.339  -3.670
H15   -1.681  1.233   -1.180
H16   -0.314  1.968   -1.898
H17   -0.223  2.429   0.573
H18   1.192   1.504   0.210
H19   1.038   -0.990  4.152
H20   -0.297  -1.618  3.168
H21   1.068   -1.970  0.795

Relaxed:
atom  x (Å)   y (Å)   z (Å)
C1    -0.725  -0.572  -3.121
C2    -0.059  -0.132  -1.847
O3    0.804   -0.793  -1.310
C4    -0.534  1.178   -1.250
C5    0.084   1.439   0.106
C6    -0.306  0.373   1.093
O7    -1.245  -0.378  0.940
C8    0.505   0.295   2.391
O9    1.010   1.299   2.837
C10   0.601   -1.065  3.018
S11   1.792   -2.041  2.044
H12   -0.799  0.255   -3.826
H13   -1.741  -0.894  -2.888
H14   -0.177  -1.398  -3.561
H15   -1.623  1.147   -1.191
H16   -0.283  1.977   -1.951
H17   -0.233  2.401   0.513
H18   1.172   1.469   0.054
H19   1.018   -0.975  4.017
H20   -0.365  -1.562  3.040
H21   1.105   -2.021  0.894

NC(=O)/C=C/C=C/C=C\CCl

7.013 eV higher:
atom  x (Å)   y (Å)   z (Å)
N1    1.084   4.717   0.950
C2    0.298   3.703   0.702
O3    -0.853  4.032   0.606
C4    0.848   2.390   0.530
C5    0.014   1.270   0.224
C6    0.654   -0.066  0.016
C7    -0.187  -1.102  -0.207
C8    0.433   -2.393  -0.332
C9    -0.294  -3.437  -0.949
C10   -1.791  -3.473  -0.797
Cl11  -2.669  -4.669  0.430
H12   2.270   4.531   1.091
H13   0.865   5.754   1.074
H14   1.968   2.271   0.575
H15   -0.714  1.564   0.135
H16   1.862   -0.192  0.231
H17   -1.133  -0.888  -0.208
H18   1.501   -2.627  -0.362
H19   0.232   -4.400  -0.885
H20   -1.992  -3.991  -1.948
H21   -2.302  -2.631  -0.858

Relaxed:
atom  x (Å)   y (Å)   z (Å)
N1    1.178   4.710   0.988
C2    0.302   3.710   0.700
O3    -0.894  3.908   0.582
C4    0.924   2.373   0.532
C5    0.162   1.305   0.252
C6    0.674   -0.029  0.058
C7    -0.119  -1.082  -0.225
C8    0.400   -2.418  -0.425
C9    -0.311  -3.516  -0.740
C10   -1.780  -3.563  -0.956
Cl11  -2.555  -4.623  0.274
H12   2.153   4.534   1.129
H13   0.817   5.633   1.139
H14   1.999   2.277   0.636
H15   -0.907  1.465   0.160
H16   1.746   -0.178  0.142
H17   -1.185  -0.913  -0.302
H18   1.471   -2.531  -0.308
H19   0.208   -4.460  -0.844
H20   -2.027  -4.004  -1.918
H21   -2.257  -2.594  -0.874

CN(C)[C@@H](O)/C=C/c1ccc(N)cc1

0.550 eV higher:
atom  x (Å)   y (Å)   z (Å)
C1    -1.310  -1.968  -2.593
N2    -1.654  -2.631  -1.348
C3    -0.550  -3.460  -0.887
C4    -2.127  -1.687  -0.341
O5    -2.791  -2.402  0.678
C6    -1.060  -0.868  0.318
C7    -0.809  0.398   -0.035
C8    0.239   1.272   0.496
C9    1.206   0.841   1.411
C10   2.174   1.703   1.895
C11   2.218   3.036   1.475
N12   3.157   3.917   2.009
C13   1.263   3.477   0.558
C14   0.295   2.604   0.081
H15   -1.071  -2.723  -3.341
H16   -2.160  -1.388  -2.950
H17   -0.446  -1.297  -2.492
H18   -0.788  -3.871  0.092
H19   0.394   -2.905  -0.818
H20   -0.410  -4.283  -1.585
H21   -2.819  -1.017  -0.864
H22   -3.339  -3.051  0.227
H23   -0.479  -1.369  1.081
H24   -1.448  0.852   -0.789
H25   1.206   -0.186  1.752
H26   2.908   1.346   2.607
H27   3.363   4.712   1.428
H28   3.997   3.478   2.346
H29   1.280   4.712   0.157
H30   -0.436  2.966   -0.630

Relaxed:
atom  x (Å)   y (Å)   z (Å)
C1    -1.310  -1.968  -2.593
N2    -1.654  -2.631  -1.348
C3    -0.550  -3.460  -0.887
C4    -2.127  -1.687  -0.341
O5    -2.791  -2.402  0.678
C6    -1.060  -0.868  0.318
C7    -0.809  0.398   -0.035
C8    0.239   1.272   0.496
C9    1.206   0.841   1.411
C10   2.174   1.703   1.895
C11   2.218   3.036   1.475
N12   3.157   3.917   2.009
C13   1.263   3.477   0.558
C14   0.295   2.604   0.081
H15   -1.071  -2.723  -3.341
H16   -2.160  -1.388  -2.950
H17   -0.446  -1.297  -2.492
H18   -0.788  -3.871  0.092
H19   0.394   -2.905  -0.818
H20   -0.410  -4.283  -1.585
H21   -2.819  -1.017  -0.864
H22   -3.339  -3.051  0.227
H23   -0.479  -1.369  1.081
H24   -1.448  0.852   -0.789
H25   1.206   -0.186  1.752
H26   2.908   1.346   2.607
H27   3.363   4.712   1.428
H28   3.997   3.478   2.346
H29   1.278   4.506   0.224
H30   -0.436  2.966   -0.630